Boat cut from silicon, H38Si27, heated, 1.5 ps at each temperature, computed:

| temperature (K) | bonds left from before heating | pieces | outcome |
| --- | --- | --- | --- |
| 300 | 100% | 1 | holds its shape |
| 700 | 100% | 1 | holds its shape |
| 1100 | 100% | 1 | holds its shape |
| 1600 | 100% | 1 | holds its shape |
| 2200 | 100% | 1 | holds its shape |

Chain link cut from germanium, Ge88H104, heated, 1.5 ps at each temperature:

temperature (K)  bonds left from before heating  pieces  outcome
300              100%                            1       holds its shape
700              100%                            1       holds its shape
1100             100%                            1       holds its shape
1600             100%                            1       holds its shape
2200             96%                             1       holds its shape

Chain link cut from table salt, Na22Cl22:

Root-mean-square spreads of the atoms along three axes (Å): as cut 6.2 × 5.8 × 0.0, relaxed 5.3 × 3.6 × 1.5

Energy released: 13.0 eV, ±2%

Mushroom cut from diamond, C22H28, heated, 1.5 ps at each temperature:

temperature (K),bonds left from before heating,pieces,outcome
300,100%,1,holds its shape
700,100%,1,holds its shape
1100,100%,1,holds its shape
1600,100%,1,holds its shape
2200,100%,1,holds its shape

Relaxed (Å):
C -3.58 1.76 5.33
C -2.66 0.90 4.46
C -2.73 2.65 6.22
C -1.76 0.02 5.35
C -1.77 1.78 3.58
C -1.85 1.77 7.11
C -1.85 3.55 5.35
C -0.88 -0.87 4.48
C -0.88 0.91 2.70
C -0.90 0.91 6.27
C -0.92 2.69 4.50
C -0.00 -1.75 5.36
C -0.01 0.02 3.58
C 0.02 0.04 7.14
C 0.00 1.81 5.37
C 0.88 -0.87 6.24
C 0.87 0.89 4.48
C 0.95 0.89 8.01
C 0.95 2.66 6.23
C 1.77 0.01 5.36
C 1.83 1.77 7.12
C 2.69 0.88 6.22
H -4.23 2.37 4.69
H -4.22 1.12 5.94
H -3.26 0.25 3.82
H -3.38 3.27 6.85
H -2.39 -0.61 5.99
H -2.40 2.42 2.96
H -1.29 2.40 7.81
H -2.47 1.11 7.72
H -1.28 4.25 5.97
H -2.49 4.15 4.69
H -1.52 -1.50 3.85
H -1.51 0.29 2.05
H -0.26 1.53 2.06
H -0.29 3.33 3.87
H 0.62 -2.41 4.75
H -0.63 -2.40 5.99
H 0.63 -0.61 2.96
H -0.61 -0.59 7.78
H 1.51 -1.50 6.88
H 1.50 1.53 3.85
H 0.38 1.51 8.71
H 1.58 0.24 8.61
H 0.39 3.36 6.86
H 1.57 3.26 5.57
H 2.37 -0.63 4.71
H 2.47 2.40 7.74
H 3.33 0.24 6.84
H 3.33 1.49 5.59

Mushroom cut from zinc oxide, Zn12O12, heated, 1.5 ps at each temperature:

| temperature (K) | bonds left from before heating | pieces | outcome |
| --- | --- | --- | --- |
| 300 | 97% | 1 | bends but holds |
| 700 | 97% | 1 | bends but holds |
| 1100 | 86% | 1 | bends but holds |
| 1600 | 80% | 1 | rearranges |
| 2200 | 71% | 1 | rearranges |

Snowman cut from germanium, Ge61H64, heated, 1.5 ps at each temperature:

temperature (K),bonds left from before heating,pieces,outcome
300,100%,1,holds its shape
700,100%,1,holds its shape
1100,100%,1,holds its shape
1600,100%,1,holds its shape
2200,99%,1,holds its shape